# Tautomers, computed (isolated molecules, 298.15 K, machine-learned potential, ±1.7 kJ/mol)

| tautomer A | tautomer B | ΔH (A to B) (kJ/mol) | ΔG (A to B) (kJ/mol) |
| --- | --- | --- | --- |
| CNC(O)=COP(=O)(OC)OC | CNC(=O)COP(=O)(OC)OC | -112 | -114 |
| CN=C(O)COP(=O)(OC)OC | CNC(=O)COP(=O)(OC)OC | -75 | -77 |
| CNC(O)=CO[N+](=O)[O-] | CNC(=O)CO[N+](=O)[O-] | -90 | -91 |
| CN=C(O)CO[N+](=O)[O-] | CNC(=O)CO[N+](=O)[O-] | -66 | -69 |
| CNC(O)=CP(C)C | CNC(=O)CP(C)C | -74 | -77 |
| CN=C(O)CP(C)C | CNC(=O)CP(C)C | -57 | -59 |